A relaxed molecule, calculated positions (Å). Atoms in the order of the SMILES, hydrogens last

{"atoms": ["N", "C", "C", "C", "C", "C", "C", "C", "C", "C", "N", "C", "C", "N", "H", "H", "H", "H", "H", "H", "H", "H", "H"],
 "positions": [[-3.867, -4.154, -0.866], [-3.424, -3.131, -0.547], [-2.863, -1.889, -0.163], [-3.45, -0.774, 0.398], [-2.43, 0.183, 0.582], [-1.243, -0.367, 0.128], [0.107, 0.186, 0.077], [1.024, -0.209, -0.901], [2.304, 0.323, -0.941], [2.704, 1.28, -0.007], [4.006, 1.774, -0.008], [1.789, 1.685, 0.969], [0.516, 1.143, 1.01], [-1.525, -1.622, -0.328], [-4.496, -0.672, 0.629], [-2.546, 1.179, 0.969], [0.731, -0.918, -1.664], [2.996, 0.002, -1.709], [4.113, 2.68, 0.416], [4.475, 1.723, -0.897], [2.089, 2.415, 1.709], [-0.169, 1.454, 1.787], [-0.844, -2.291, -0.641]]}

Bonds of each atom but hydrogen, with their lengths:
N1: C2 1.160
C2: N1 1.160, C3 1.416
C3: C2 1.416, C4 1.379, N14 1.374
C4: C3 1.379, C5 1.411, H15 1.076
C5: C4 1.411, C6 1.385, H16 1.075
C6: C5 1.385, C7 1.460, N14 1.365
C7: C6 1.460, C8 1.398, C13 1.398
C8: C7 1.398, C9 1.387, H17 1.082
C9: C8 1.387, C10 1.396, H18 1.082
C10: C9 1.396, N11 1.393, C12 1.398
N11: C10 1.393, H19 1.006, H20 1.006
C12: C10 1.398, C13 1.384, H21 1.082
C13: C7 1.398, C12 1.384, H22 1.082
N14: C3 1.374, C6 1.365, H23 1.005

Triple bond: N1#C2
Aromatic bonds: C3:C4, C3:N14, C4:C5, C5:C6, C6:N14, C7:C8, C7:C13, C8:C9, C9:C10, C10:C12, C12:C13

SMILES: N#Cc1ccc(-c2ccc(N)cc2)[nH]1